Electron affinities of radicals (computed, gas phase, 298.15 K, machine-learned potential, ±0.5 kcal/mol):

radical: anion; electron affinity (kcal/mol)
CC(=O)c1ccc(C[NH])[nH]1: CC(=O)c1ccc(C[NH-])[nH]1; 34.5
[CH2]C(=O)c1ccc(CN)[nH]1: [CH2-]C(=O)c1ccc(CN)[nH]1; 47.2
CC(=O)C1=CC=C(CN)[N]1: CC(=O)c1ccc(CN)[n-]1; 66.0